# Electron affinities of radicals, computed (gas phase, 298.15 K, from a machine-learned potential, ±2 kJ/mol)

radical	anion	electron affinity (kJ/mol)
[C]#CC1(NC(=O)C23CCCCC2NCO3)Cc2ncc(C)nc21	[C-]#CC1(NC(=O)C23CCCCC2NCO3)Cc2ncc(C)nc21	346
C#CC1([N]C(=O)C23CCCCC2NCO3)Cc2ncc(C)nc21	C#CC1([N-]C(=O)C23CCCCC2NCO3)Cc2ncc(C)nc21	340
C#CC1(NC(=O)C23CCCCC2[N]CO3)Cc2ncc(C)nc21	C#CC1(NC(=O)C23CCCCC2[N-]CO3)Cc2ncc(C)nc21	164
O=C([CH]CO)C(O)C(F)(F)F	O=C([CH-]CO)C(O)C(F)(F)F	287
O=C(CCO)[C](O)C(F)(F)F	O=C(CCO)[C-](O)C(F)(F)F	254
[O]C(C(=O)CCO)C(F)(F)F	O=C(CCO)C([O-])C(F)(F)F	359
FCC1=CC=N[N]1	FCc1ccn[n-]1	307
[CH2]C(=O)OC(N)C(=O)OCC(C)(C)C	[CH2-]C(=O)OC(N)C(=O)OCC(C)(C)C	207
CC(=O)O[C](N)C(=O)OCC(C)(C)C	CC(=O)O[C-](N)C(=O)OCC(C)(C)C	138
[O]C(=O)c1cccc(C(=O)NCCl)c1	O=C([O-])c1cccc(C(=O)NCCl)c1	390
O=C(O)c1cccc(C(=O)[N]CCl)c1	O=C(O)c1cccc(C(=O)[N-]CCl)c1	355
C=C[N]C(C=C)c1ccc(N)cc1	C=C[N-]C(C=C)c1ccc(N)cc1	146
C=CNC(C=C)c1ccc([NH])cc1	C=CNC(C=C)c1ccc([NH-])cc1	180